# Bond dissociation enthalpies (computed, gas phase, 298.15 K, some bonds left out, from a machine-learned potential, ±0.6 kcal/mol)

## COc1ccc(CC(=O)NO)cc1

bond: radicals formed, bond dissociation enthalpy (kcal/mol)
- C-O: [CH3] + [O]c1ccc(CC(=O)NO)cc1, 65.9
- C-O: C[O] + O=C(Cc1cc[c]cc1)NO, 102.3
- C-C: COc1cc[c]cc1 + [CH2]C(=O)NO, 100.6
- C-N: COc1ccc(C[C]=O)cc1 + [NH]O, 79.6
- N-O: COc1ccc(CC([NH])=O)cc1 + [OH], 71.4
- C-H: [CH2]Oc1ccc(CC(=O)NO)cc1 + [H], 97.9
- C-H: COc1[c]cc(CC(=O)NO)cc1 + [H], 112.8
- C-H: COc1c[c]c(CC(=O)NO)cc1 + [H], 112.8
- C-H: COc1ccc([CH]C(=O)NO)cc1 + [H], 84.0
- N-H: COc1ccc(CC(=O)[N]O)cc1 + [H], 86.3
- O-H: COc1ccc(CC(=O)N[O])cc1 + [H], 79.2

## CC(C)C1C=COC1

- C-C: [CH3] + C[CH]C1C=COC1, 88.4
- C-C: C[CH]C + [CH]1C=COC1, 70.2
- C-H: [CH2]C(C)C1C=COC1 + [H], 101.7
- C-H: C[C](C)C1C=COC1 + [H], 96.7
- C-H: CC(C)[C]1C=COC1 + [H], 81.7
- C-H: CC(C)C1[C]=COC1 + [H], 117.8
- C-H: CC(C)C1C=[C]OC1 + [H], 115.9
- C-H: CC(C)C1[CH]OC=C1 + [H], 93.6

## C=CC(Sc1nnno1)Sc1onnc1Cl

- C-C: [CH]=C + Clc1nnoc1S[CH]Sc1nnno1, 94.3
- C-S: C=C[CH]Sc1onnc1Cl + [S]c1nnno1, 57.7
- C-S: C=C[CH]Sc1nnno1 + [S]c1onnc1Cl, 47.6
- C-Cl: C=CC(Sc1[c]nno1)Sc1nnno1 + [Cl], 101.6
- C-H: [CH]=CC(Sc1nnno1)Sc1onnc1Cl + [H], 112.5
- C-H: C=[C]C(Sc1nnno1)Sc1onnc1Cl + [H], 109.9
- C-H: C=C[C](Sc1nnno1)Sc1onnc1Cl + [H], 84.2

## C#CCC(=O)c1cccc(C)c1

- C-C: [C]#C + [CH2]C(=O)c1cccc(C)c1, 118.0
- C-C: C#C[CH2] + Cc1cccc([C]=O)c1, 71.3
- C-C: C#CC[C]=O + Cc1c[c]ccc1, 98.8
- C-C: C#CCC(=O)c1c[c]ccc1 + [CH3], 103.5
- C-H: [C]#CCC(=O)c1cccc(C)c1 + [H], 133.6
- C-H: C#C[CH]C(=O)c1cccc(C)c1 + [H], 85.6
- C-H: C#CCC(=O)c1[c]ccc(C)c1 + [H], 112.4
- C-H: C#CCC(=O)c1c[c]cc(C)c1 + [H], 112.7
- C-H: C#CCC(=O)c1cc[c]c(C)c1 + [H], 112.6
- C-H: C#CCC(=O)c1cccc([CH2])c1 + [H], 89.9
- C-H: C#CCC(=O)c1[c]c(C)ccc1 + [H], 111.9

## O=[N+]([O-])c1cc(S)n[nH]1

- C-S: O=[N+]([O-])c1c[c]n[nH]1 + [SH], 92.5
- C-H: O=[N+]([O-])c1[c]c(S)n[nH]1 + [H], 123.1
- S-H: O=[N+]([O-])c1cc([S])n[nH]1 + [H], 82.3
- N-H: O=[N+]([O-])C1=CC(S)=N[N]1 + [H], 100.7
- C-N: O=[N+][O-] + Sc1c[c][nH]n1, 75.5

## FC(F)(F)CC=NCc1ccccc1

- C-F: [F] + F[C](F)CC=NCc1ccccc1, 127.6
- C-C: F[C](F)F + [CH2]C=NCc1ccccc1, 88.9
- C-C: [CH2]C(F)(F)F + [CH]=NCc1ccccc1, 92.3
- C-N: [N]=CCC(F)(F)F + [CH2]c1ccccc1, 63.9
- C-C: [CH2]N=CCC(F)(F)F + [c]1ccccc1, 90.3
- C-H: FC(F)(F)[CH]C=NCc1ccccc1 + [H], 92.4
- C-H: FC(F)(F)C[C]=NCc1ccccc1 + [H], 98.1
- C-H: FC(F)(F)CC=N[CH]c1ccccc1 + [H], 80.2
- C-H: FC(F)(F)CC=NCc1[c]cccc1 + [H], 112.7
- C-H: FC(F)(F)CC=NCc1c[c]ccc1 + [H], 112.6
- C-H: FC(F)(F)CC=NCc1cc[c]cc1 + [H], 112.9

## CC(=O)OC1CCC(C(C)C)CC1

- C-C: [CH3] + CC(C)C1CCC(O[C]=O)CC1, 93.5
- C-O: C[C]=O + CC(C)C1CCC([O])CC1, 100.6
- C-O: CC([O])=O + CC(C)C1CC[CH]CC1, 91.1
- C-C: CC(=O)OC1CC[CH]CC1 + C[CH]C, 85.7
- C-C: C[CH]C1CCC(OC(C)=O)CC1 + [CH3], 87.0
- C-H: [CH2]C(=O)OC1CCC(C(C)C)CC1 + [H], 98.4
- C-H: CC(=O)O[C]1CCC(C(C)C)CC1 + [H], 99.7
- C-H: CC(=O)OC1[CH]CC(C(C)C)CC1 + [H], 100.0
- C-H: CC(=O)OC1C[CH]C(C(C)C)CC1 + [H], 98.9
- C-H: CC(=O)OC1CC[C](C(C)C)CC1 + [H], 97.1
- C-H: C[C](C)C1CCC(OC(C)=O)CC1 + [H], 96.4
- C-H: [CH2]C(C)C1CCC(OC(C)=O)CC1 + [H], 101.3